Proton affinities, computed (gas phase, 298.15 K, machine-learned potential, ±2 kJ/mol):

C#CC(O)C=CC#CC:

| ion formed | atom | proton affinity (kJ/mol) |
| --- | --- | --- |
| C#CC([OH2+])C=CC#CC | O | 820.3 |

C#CC(O)C=CCl:

| ion formed | atom | proton affinity (kJ/mol) |
| --- | --- | --- |
| C#CC([OH2+])C=CCl | O | 781.6 |

C#CC(O)C=CN(C)C:

| ion formed | atom | proton affinity (kJ/mol) |
| --- | --- | --- |
| C#CC(O)C=C[NH+](C)C | N | 924.9 |

C#CC=CC(O)C(F)F:

| ion formed | atom | proton affinity (kJ/mol) |
| --- | --- | --- |
| C#CC=CC([OH2+])C(F)F | O | 768.2 |

C#CC=CC(O)C=O:

| ion formed | atom | proton affinity (kJ/mol) |
| --- | --- | --- |
| C#CC=CC([OH2+])C=O | O | 801.5 |
| C#CC=CC(O)C=[OH+] | O | 791.4 |

C#CCC(O)C=CN:

| ion formed | atom | proton affinity (kJ/mol) |
| --- | --- | --- |
| C#CCC(O)C=C[NH3+] | N | 918.3 |